## Tautomers (computed, gas phase, 298.15 K, machine-learned potential, ±3 kJ/mol)

tautomer A	tautomer B	ΔH (A to B) (kJ/mol)	ΔG (A to B) (kJ/mol)	B at equilibrium (%)
N=C(O)C1(CCO)CCC(=[N+]([O-])O)NC1CN	NCC1NC([N+](=O)[O-])CCC1(CCO)C(N)=O	-110	-110	>99
N=C(O)C1(CCO)CCC([N+](=O)[O-])NC1CN	NCC1NC([N+](=O)[O-])CCC1(CCO)C(N)=O	-85	-85	>99
NCC1NC(=[N+]([O-])O)CCC1(CCO)C(N)=O	NCC1NC([N+](=O)[O-])CCC1(CCO)C(N)=O	-52	-53	>99
NCC1NCNCC1=CO	NCC1NCNCC1C=O	-24	-29	>99